## Torsional profiles of CC(=N)c1ccc(C)cc1, computed (gas phase, the rest relaxed at each angle, atoms numbered as in the SMILES, hydrogens last, machine-learned potential, ±0.1 kcal/mol)

| C1-C2-C4-C5 angle (degrees) | energy (kcal/mol) |
| --- | --- |
| 0 | 0.0 |
| 15 | 0.2 |
| 30 | 0.8 |
| 45 | 1.8 |
| 60 | 3.0 |
| 75 | 4.2 |
| 90 | 4.7 |
| 105 | 4.2 |
| 120 | 3.0 |
| 135 | 1.8 |
| 150 | 0.8 |
| 165 | 0.2 |
| 180 | 0.0 |
| 195 | 0.2 |
| 210 | 0.8 |
| 225 | 1.8 |
| 240 | 3.0 |
| 255 | 4.2 |
| 270 | 4.7 |
| 285 | 4.2 |
| 300 | 3.0 |
| 315 | 1.8 |
| 330 | 0.8 |
| 345 | 0.2 |